Computed bonds broken and formed (isolated molecules, 298.15 K, bond dissociation enthalpies in kJ/mol, ±3 kJ/mol):

NC(=O)c1nc2ccc(-c3ccccc3)cc2[nH]1 + hydrogen peroxide, OO → NC(=O)c1nc2ccc(O)cc2[nH]1 + phenol, Oc1ccccc1; broken C-C in NC(=O)c1nc2ccc(-c3ccccc3)cc2[nH]1 495.4, O-O in hydrogen peroxide, OO 209.5; formed C-O in NC(=O)c1nc2ccc(O)cc2[nH]1 465.3, C-O in phenol, Oc1ccccc1 465.9; ΔH 704.9 - 931.2 = -226.3 kJ/mol